## Conformers of CS[C@@H]1CC[C@H](/C(Br)=N/O)CC1 (calculated, gas phase, atoms numbered as in the SMILES, hydrogens last, ±0.4 kJ/mol)

conformer	shape	relative energy (kJ/mol)
1	C1-S2-C3-C4 -164°; C5-C6-C7-Br8 -62°; C7-N9-O10-H22 180°; S2 on C3 axial; C7 on C6 equatorial	0.00
2	C1-S2-C3-C4 -165°; C5-C6-C7-Br8 -62°; C7-N9-O10-H22 0°; S2 on C3 axial; C7 on C6 equatorial	3.80
3	C1-S2-C3-C4 -67°; C5-C6-C7-Br8 170°; C7-N9-O10-H22 0°; S2 on C3 axial; C7 on C6 equatorial	5.70
4	C1-S2-C3-C4 -66°; C5-C6-C7-Br8 177°; C7-N9-O10-H22 0°; S2 on C3 equatorial; C7 on C6 axial	6.78
5	C1-S2-C3-C4 -71°; C5-C6-C7-Br8 123°; C7-N9-O10-H22 180°; S2 on C3 axial; C7 on C6 equatorial	7.75